Distorted molecules: calculated positions (Å) and forces (kJ/mol/Å, ±0.9); atoms in the order of the SMILES, hydrogens last

# C[S@@](=O)[C@@H]1[C@@H]2C=CC=C[C@@H]21

Energy above the relaxed shape: 422.9 kJ/mol

atom	x (Å)	y (Å)	z (Å)	Fx (kJ/mol/Å)	Fy (kJ/mol/Å)	Fz (kJ/mol/Å)
C1	-2.533	-0.841	0.002	85.1	475.8	-460.8
S2	-0.893	-1.203	0.522	-248.9	-241.1	198.6
O3	-1.008	-2.692	0.533	100.6	-24.9	44.3
C4	-0.079	-0.802	-0.874	199.3	159.4	-22.0
C5	1.445	-0.430	-0.590	-455.5	-220.1	-1220.7
C6	1.987	-0.363	0.560	583.2	71.4	813.9
C7	1.635	0.673	1.425	201.6	-156.6	372.8
C8	0.782	1.743	1.251	-121.9	-556.1	-965.2
C9	0.195	1.589	-0.132	-175.2	537.5	366.7
C10	0.288	0.589	-1.117	118.4	145.7	-30.0
H11	-2.754	-1.188	-1.092	50.4	-2.4	208.8
H12	-3.340	-0.991	0.636	-93.0	-63.3	141.0
H13	-2.452	0.377	-0.203	-52.5	-249.9	66.7
H14	-0.329	-1.236	-1.784	-18.1	-149.0	-106.2
H15	1.886	-0.715	-1.603	54.3	-27.1	202.7
H16	2.988	-1.059	0.797	-280.3	200.4	-47.3
H17	2.053	0.660	2.453	30.6	-32.9	-77.4
H18	0.454	2.464	1.814	-113.2	361.0	312.4
H19	-0.473	2.500	-0.430	134.5	-139.8	32.6
H20	0.285	0.984	-2.198	0.7	-87.8	169.0

# C[C@@H]1C=CCC[C@@H]1N(C)C

Energy above the relaxed shape: 218.6 kJ/mol

atom	x (Å)	y (Å)	z (Å)	Fx (kJ/mol/Å)	Fy (kJ/mol/Å)	Fz (kJ/mol/Å)
C1	2.195	0.063	-0.183	-119.6	-91.1	-256.8
C2	0.804	0.782	-0.545	229.4	-233.3	-282.5
C3	0.841	2.164	-0.145	-225.3	126.5	432.9
C4	0.103	2.570	0.968	121.1	135.9	-155.2
C5	-0.849	1.683	1.660	28.0	-160.1	150.0
C6	-0.505	0.199	1.304	-415.4	-113.3	519.0
C7	-0.382	-0.108	-0.063	-36.1	397.1	-518.2
N8	-0.292	-1.411	-0.553	-53.7	-336.4	67.6
C9	-0.312	-1.584	-2.031	670.3	-68.2	418.9
C10	-1.377	-2.236	-0.007	-191.7	153.0	-53.6
H11	2.289	-0.935	-0.749	-37.4	126.0	115.0
H12	2.317	-0.053	0.851	-0.7	-41.0	142.1
H13	3.033	0.622	-0.536	43.5	76.3	-25.4
H14	0.852	0.870	-1.688	-37.6	-61.6	117.6
H15	1.554	2.817	-0.575	47.2	52.5	-45.3
H16	0.152	3.611	1.375	16.5	-84.2	-69.9
H17	-0.807	1.786	2.838	5.0	-9.5	-225.3
H18	-1.890	1.837	1.388	-8.8	39.3	-10.2
H19	-1.416	-0.443	1.775	181.7	134.5	-85.8
H20	0.306	-0.088	1.923	114.2	-40.0	27.2
H21	-1.286	0.403	-0.625	74.2	-49.9	91.3
H22	-1.074	-1.149	-2.409	-495.9	296.5	-293.7
H23	0.687	-1.193	-2.316	-90.5	23.6	-57.9
H24	-0.224	-2.601	-2.253	-36.5	-153.9	-17.4
H25	-2.425	-1.746	-0.248	147.8	-70.0	22.0
H26	-1.400	-3.210	-0.443	23.9	-55.6	-37.2
H27	-1.395	-2.351	1.064	46.5	7.2	30.6

# C[Si](C)(C)CC#Cc1ccc([N+](=O)[O-])cc1

Energy above the relaxed shape: 278.6 kJ/mol

atom	x (Å)	y (Å)	z (Å)	Fx (kJ/mol/Å)	Fy (kJ/mol/Å)	Fz (kJ/mol/Å)
C1	0.545	-2.419	2.137	318.6	-262.8	-188.8
Si2	1.733	-2.436	0.603	38.9	-145.5	74.5
C3	3.220	-3.640	0.940	47.0	337.3	-133.4
C4	0.819	-2.941	-0.948	535.1	-487.6	119.7
C5	2.458	-0.749	0.366	-34.0	79.9	-347.3
C6	1.375	0.221	0.092	232.4	-190.9	65.4
C7	0.397	0.859	-0.141	-113.9	177.3	49.1
C8	-0.636	1.806	-0.301	-254.2	61.3	-232.5
C9	-1.000	2.905	0.581	214.2	-388.5	-199.4
C10	-2.054	3.674	0.318	-277.4	112.4	-162.2
C11	-2.868	3.469	-0.819	118.7	-220.0	-93.9
N12	-4.072	4.342	-1.035	306.2	-759.6	-675.4
O13	-4.697	4.119	-2.069	-45.8	-49.4	-48.1
O14	-4.258	5.176	-0.337	-191.8	795.4	723.1
C15	-2.547	2.396	-1.781	-99.6	243.1	150.6
C16	-1.436	1.597	-1.538	-124.6	598.7	625.6
H17	0.203	-3.442	2.257	-49.0	12.7	10.4
H18	1.159	-2.159	2.944	66.5	43.2	137.6
H19	-0.129	-1.710	1.928	-286.4	221.1	-34.1
H20	3.794	-3.264	1.805	-27.9	-61.2	-22.8
H21	3.888	-3.603	0.040	-38.6	10.5	68.4
H22	2.873	-4.605	0.979	-61.9	-229.3	69.2
H23	0.507	-4.000	-0.792	-29.2	79.6	-10.1
H24	0.108	-2.328	-1.115	-508.2	379.3	-128.4
H25	1.489	-3.004	-1.821	-13.0	27.8	32.0
H26	3.033	-0.462	1.168	111.1	75.3	207.1
H27	3.206	-0.695	-0.521	-121.1	-38.8	116.0
H28	-0.393	2.974	1.423	68.1	52.0	136.1
H29	-2.336	4.458	0.971	-15.9	61.7	55.2
H30	-3.219	2.333	-2.656	63.8	-22.9	58.5
H31	-1.283	0.912	-2.172	172.2	-512.8	-422.1

# C/C(=C/c1ccccc1)CC(=O)O

Energy above the relaxed shape: 38.5 kJ/mol

atom	x (Å)	y (Å)	z (Å)	Fx (kJ/mol/Å)	Fy (kJ/mol/Å)	Fz (kJ/mol/Å)
C1	-0.332	2.400	-1.911	180.1	209.1	-120.2
C2	-0.141	1.356	-0.928	64.9	-80.1	191.8
C3	-1.119	0.492	-0.607	39.8	68.2	-91.8
C4	-1.091	-0.614	0.307	191.6	-159.2	27.9
C5	-2.127	-0.851	1.183	-84.0	143.1	-50.8
C6	-2.072	-1.879	2.059	-173.9	-129.5	213.1
C7	-1.016	-2.761	2.097	-24.8	-104.7	108.4
C8	0.020	-2.605	1.235	201.3	21.6	-145.8
C9	0.002	-1.541	0.331	-118.8	76.2	22.4
C10	1.177	1.402	-0.142	-35.7	-26.9	-69.6
C11	2.365	0.880	-0.958	-135.0	106.4	152.1
O12	2.280	0.276	-1.975	21.2	-70.0	-108.4
O13	3.517	1.197	-0.355	33.5	-15.2	-20.1
H14	-0.170	3.443	-1.498	-30.4	-108.6	-19.2
H15	0.450	2.330	-2.715	-51.4	-6.7	58.0
H16	-1.264	2.369	-2.413	-98.5	-7.6	-27.8
H17	-2.022	0.598	-1.165	-66.4	13.8	-23.6
H18	-2.972	-0.162	1.179	12.0	-22.6	6.2
H19	-2.916	-2.054	2.781	87.2	30.4	-83.1
H20	-1.003	-3.595	2.800	-13.1	30.1	-12.7
H21	0.916	-3.265	1.197	-95.2	36.3	23.9
H22	0.781	-1.411	-0.388	41.0	-0.4	-27.7
H23	1.399	2.431	0.165	-1.4	-17.1	-2.6
H24	1.099	0.784	0.757	10.1	12.1	-6.7
H25	4.176	0.809	-0.940	46.2	1.0	6.6